# Reaction enthalpies from bond strengths, calculated (gas phase, 298.15 K, bond dissociation enthalpies in kJ/mol, from a machine-learned potential, ±3 kJ/mol)

C=Cc1c[nH]c2cc(C=O)ccc12 + OO → C=CO + O=Cc1ccc2c(O)c[nH]c2c1
Broken: C-C in C=Cc1c[nH]c2cc(C=O)ccc12 516, O-O in OO 210
Formed: C-O in C=CO 459, C-O in O=Cc1ccc2c(O)c[nH]c2c1 472
ΔH = 726 - 931 = -205 kJ/mol